# Reaction enthalpies from bond strengths (computed, isolated molecules, 298.15 K, bond dissociation enthalpies in kcal/mol, ±0.5 kcal/mol)

NC(=O)c1cscc1[N+](=O)[O-] + C → CN + O=Cc1cscc1[N+](=O)[O-]; broken N-C in NC(=O)c1cscc1[N+](=O)[O-] 100.2, C-H in C 104.7; formed N-C in CN 84.2, C-H in O=Cc1cscc1[N+](=O)[O-] 92.1; ΔH 204.9 - 176.3 = 28.6 kcal/mol

NCc1ccsc1 + C → CCc1ccsc1 + N; broken C-N in NCc1ccsc1 73.6, C-H in C 104.7; formed C-C in CCc1ccsc1 77.8, N-H in N 107.2; ΔH 178.3 - 185.0 = -6.7 kcal/mol